## Enthalpies of homolysis of C#CCCCCC(C)C (calculated, isolated molecules, 298.15 K, ±0.02 eV)

bond: radicals formed; enthalpy of homolysis (eV)
- C-C: C#C[CH2] + [CH2]CCC(C)C; 3.409
- C-C: C#CCCC[CH2] + C[CH]C (isopropyl radical); 3.780
- C-C: C#CCCCC[CH]C + [CH3] (methyl radical); 3.833
- C-C: C#CCC[CH2] + [CH2]C(C)C; 3.855
- C-H: C#C[CH]CCCC(C)C + [H] (hydrogen atom); 3.855
- C-C: C#CC[CH2] + [CH2]CC(C)C; 3.898
- C-H: C#CCCCC[C](C)C + [H] (hydrogen atom); 4.195
- C-H: C#CCC[CH]CC(C)C + [H] (hydrogen atom); 4.280
- C-H: C#CCCC[CH]C(C)C + [H] (hydrogen atom); 4.295
- C-H: C#CC[CH]CCC(C)C + [H] (hydrogen atom); 4.332
- C-H: C#CCCCCC([CH2])C + [H] (hydrogen atom); 4.413
- C-C: [C]#C + [CH2]CCCC(C)C; 5.432
- C-H: [C]#CCCCCC(C)C + [H] (hydrogen atom); 5.772